Geometry and vibrations, computed (gas phase, Å, at the energy minimum)

C1CC[C@@H]2[C@@H](C1)C[C@H]1CCCC[C@@H]12, C13H22:

Vibrational wavenumbers, cm⁻¹: 80, 99, 157, 183, 225, 252, 280, 325, 343, 350, 409, 442, 463, 481, 504, 549, 580, 681, 751, 790, 828, 849, 856, 866, 877, 885, 916, 940, 954, 959, 971, 1035, 1055, 1063, 1074, 1084, 1091, 1101, 1114, 1124, 1143, 1148, 1163, 1189, 1200, 1220, 1237, 1258, 1269, 1279, 1285, 1288, 1309, 1323, 1333, 1342, 1346, 1355, 1362, 1371, 1374, 1377, 1378, 1385, 1395, 1398, 1407, 1419, 1489, 1490, 1491, 1494, 1497, 1498, 1506, 1507, 1515, 2967, 2983, 2989, 3012, 3015, 3017, 3018, 3020, 3022, 3026, 3029, 3036, 3041, 3065, 3067, 3067, 3070, 3072, 3078, 3085, 3087, 3092
Zero-point energy: 864 kJ/mol
Entropy at 298.15 K (vibrations below 60 cm^-1 counted as 60): 428.4 J/(mol K)
Rotational constants (GHz): 1.735, 0.520, 0.427

35
C13H22
H -1.700 -1.739 -0.243
H -2.008 -0.651 3.024
H -0.444 0.693 -4.457
C 0.526 -0.426 0.729
C 0.132 -0.866 3.381
C -0.318 0.849 -3.384
C -1.750 -0.662 -0.053
H 0.807 -1.709 3.219
H 1.490 -0.316 -3.350
C 1.406 0.766 -1.501
H 1.760 1.406 -3.543
H 0.824 -1.463 0.913
H 0.686 -1.202 -1.261
C -1.250 -0.080 -2.597
C -0.975 0.110 -1.119
C 0.880 0.432 3.063
H -1.121 1.177 -0.897
H -2.800 -0.374 0.015
H -0.140 -0.891 4.437
H -0.612 1.883 -3.180
H 2.457 0.565 -1.281
C -1.129 -1.033 2.502
H -1.063 -1.122 -2.874
H -1.118 0.773 1.364
H -2.292 0.139 -2.843
H -1.308 -2.094 2.311
C 0.488 -0.225 -0.805
H 1.193 1.781 -1.153
H 2.441 0.116 1.575
H 1.401 1.488 1.240
H 1.707 0.566 3.761
C 1.156 0.669 -3.010
C -0.934 -0.293 1.185
C 1.405 0.460 1.609
H 0.204 1.273 3.226

CNc1ccc(S(N)(=O)=O)c(C)n1, C7H11N3O2S:

Vibrational wavenumbers, cm⁻¹: 48, 64, 93, 124, 156, 167, 186, 213, 225, 250, 300, 314, 370, 391, 417, 434, 468, 523, 546, 564, 597, 629, 662, 687, 747, 770, 825, 885, 948, 998, 1016, 1065, 1077, 1101, 1106, 1161, 1172, 1195, 1211, 1239, 1297, 1365, 1393, 1408, 1412, 1463, 1485, 1488, 1494, 1499, 1528, 1568, 1593, 1619, 1639, 3018, 3057, 3082, 3129, 3148, 3164, 3211, 3225, 3524, 3636, 3650
Zero-point energy: 497 kJ/mol
Entropy at 298.15 K (vibrations below 60 cm^-1 counted as 60): 477.3 J/(mol K)
Rotational constants (GHz): 1.683, 0.418, 0.361

24
C7H11N3O2S
C -0.414 -0.736 0.680
H -0.869 -0.503 -4.862
H -1.180 -1.570 -2.840
O 1.110 2.330 2.507
H -1.222 -2.602 1.254
N -0.628 -0.731 -2.826
C -0.812 -1.721 1.737
H 2.563 0.336 3.088
H 0.463 0.427 -4.188
N 1.628 -0.038 3.166
H -1.549 -1.284 2.407
N -0.668 -1.096 -0.576
C -0.558 0.091 -4.008
H 0.473 1.650 -2.192
H 1.402 -0.293 4.119
C 0.240 0.992 -1.371
C -0.350 -0.264 -1.582
H 0.051 -2.001 2.341
C 0.191 0.498 0.974
C 0.512 1.361 -0.071
H 0.965 2.315 0.155
O -0.649 0.831 3.422
S 0.507 1.038 2.608
H -1.205 0.969 -3.940

CC(=O)O[C@@H]1C(=O)OC[C@@H]1CCl, C7H9ClO4:

Vibrational wavenumbers, cm⁻¹: 36, 65, 69, 97, 99, 116, 184, 225, 241, 301, 322, 414, 483, 536, 586, 605, 684, 709, 729, 796, 863, 882, 927, 940, 1003, 1023, 1032, 1072, 1081, 1127, 1161, 1202, 1213, 1244, 1256, 1270, 1315, 1327, 1376, 1397, 1408, 1415, 1480, 1488, 1495, 1531, 1823, 1868, 3067, 3074, 3075, 3089, 3109, 3144, 3153, 3169, 3184
Zero-point energy: 422 kJ/mol
Entropy at 298.15 K (vibrations below 60 cm^-1 counted as 60): 462.6 J/(mol K)
Rotational constants (GHz): 1.261, 0.511, 0.412

21
C7H9ClO4
H 1.411 1.689 -0.363
C 0.212 -1.722 0.049
O 0.206 -2.284 1.100
H -1.466 -0.587 -0.621
C 1.661 0.811 -0.946
H 1.661 -1.216 -2.672
C -0.444 -0.389 -0.296
O -0.447 0.472 0.822
H -0.683 0.711 3.480
C -1.384 1.238 2.834
H -0.137 0.777 -2.118
C 0.410 0.114 -1.451
Cl 2.666 1.357 -2.316
H 2.276 0.145 -0.343
H -2.335 1.351 3.341
H -0.084 -1.542 -2.782
C 0.724 -1.222 -2.125
O -2.564 -0.166 1.273
H -0.956 2.209 2.597
C -1.576 0.435 1.588
O 0.850 -2.179 -1.051

C1C[C@@H]2CC[C@H]3CCSC[C@@H]3[C@@H]2CO1, C12H20OS:

Vibrational wavenumbers, cm⁻¹: 84, 95, 163, 170, 197, 234, 273, 292, 315, 335, 341, 367, 385, 440, 458, 501, 527, 551, 614, 674, 695, 767, 780, 821, 840, 851, 879, 888, 932, 951, 978, 981, 1001, 1026, 1039, 1051, 1064, 1085, 1088, 1093, 1129, 1135, 1145, 1160, 1180, 1202, 1218, 1233, 1250, 1257, 1274, 1283, 1304, 1307, 1321, 1328, 1336, 1341, 1353, 1367, 1374, 1380, 1387, 1398, 1404, 1408, 1416, 1432, 1467, 1474, 1480, 1481, 1492, 1498, 1509, 1517, 2979, 2990, 2991, 2998, 3005, 3009, 3015, 3017, 3031, 3032, 3033, 3037, 3060, 3066, 3076, 3079, 3092, 3105, 3106, 3112
Zero-point energy: 807 kJ/mol
Entropy at 298.15 K (vibrations below 60 cm^-1 counted as 60): 447.3 J/(mol K)
Rotational constants (GHz): 1.248, 0.396, 0.333

34
C12H20OS
C 0.138 -1.974 0.250
H 1.931 2.960 0.539
H 1.770 3.179 3.003
H 1.626 0.537 0.309
C 1.109 2.468 1.068
H 1.115 -1.687 -0.158
C 1.517 2.239 2.514
H -1.772 -1.182 0.655
H -1.655 -1.500 -3.096
H -0.909 -0.483 2.888
H 0.255 3.150 1.045
C -0.850 -0.810 0.195
H 0.857 -0.358 -2.029
H -1.267 1.114 1.012
C -1.169 -0.453 -1.264
H -2.029 0.226 -1.256
H 0.288 -2.310 1.273
C 0.743 1.189 0.317
H -0.307 0.579 -2.939
H 2.392 1.586 2.572
C -0.534 -2.822 -1.826
H -0.865 -3.752 -2.286
C -0.409 0.431 0.991
H 0.430 -2.548 -2.273
S 0.181 1.515 3.488
H -0.459 2.233 -1.114
O -0.354 -3.104 -0.450
C -0.085 0.072 2.438
C -1.557 -1.718 -2.030
C 0.379 1.527 -1.126
H 0.807 -0.556 2.493
H 1.217 2.041 -1.603
H -2.524 -2.080 -1.675
C -0.013 0.294 -1.926